# Geometry, computed (isolated molecules, Å, at the energy minimum)

## CC(C)(C)[C@@H]1C[C@@H]1/C=C\N1CCCCC[C@@H]2CCO[C@@H]21, C18H31NO

Rotational constants (GHz): 0.581, 0.202, 0.178

51
CC(C)(C)[C@@H]1C[C@@H]1/C=C\N1CCCCC[C@@H]2CCO[C@@H]21
C 0.207 0.449 -0.912
C 2.096 2.690 0.583
H 1.404 -1.178 1.697
C -2.793 -2.253 -0.641
H 4.699 0.522 -2.007
C -2.861 -1.930 -2.132
C 1.960 1.320 2.777
C 2.508 0.229 -0.179
C -2.921 -1.038 0.269
H -2.771 -2.856 -2.702
H -4.258 0.725 0.576
H -1.386 -3.186 0.724
H 2.252 2.344 -2.073
C 0.613 0.675 2.428
H 3.216 3.012 2.383
H 0.704 0.724 -1.832
O 2.866 -0.276 -1.459
H 3.021 -0.357 0.587
H 3.420 0.547 -3.237
H -4.911 -2.705 -0.486
C -1.139 0.542 -0.906
H -0.622 -2.333 -0.627
H -3.105 -1.337 1.296
H -3.814 -1.471 -2.397
H 1.062 2.515 0.279
H -3.854 0.372 -1.163
H -1.558 0.894 -1.840
C 0.691 -0.420 1.362
H -0.274 -0.913 1.271
H 0.188 0.210 3.321
C 3.001 1.706 -0.147
C 2.216 2.667 2.103
C -1.469 -2.958 -0.341
H 2.018 1.476 3.855
C 3.630 0.687 -2.179
H -1.854 0.648 1.149
N 1.100 0.003 0.040
H 2.770 0.625 2.537
H -3.918 -3.498 0.743
H -3.906 -4.094 -0.920
H -2.055 -1.268 -2.439
C -3.952 -3.194 -0.305
H 2.346 3.697 0.241
H -0.097 1.444 2.113
C -2.109 0.244 0.177
C -3.586 0.250 -0.123
H 1.513 3.397 2.512
H 3.987 1.703 0.331
C 3.196 2.030 -1.627
H -1.402 -3.898 -0.892
H 3.932 2.815 -1.790

## CC(C)(C)[C@@H]1C[C@@H]1NCc1nc(N)nnc1Br, C11H18BrN5

Rotational constants (GHz): 0.523, 0.211, 0.164

35
CC(C)(C)[C@@H]1C[C@@H]1NCc1nc(N)nnc1Br
N -0.058 0.897 0.059
H 0.732 -1.746 -4.453
H 2.568 1.873 4.293
C -1.623 0.608 3.217
H -0.362 -1.040 0.963
C -1.663 -0.830 -0.804
N 0.538 1.468 2.945
H 2.470 -0.527 -3.105
C 0.247 -2.004 -3.510
C -0.463 -0.483 0.033
H -2.377 -1.539 -0.416
H 0.690 -2.931 -3.144
N 1.963 1.211 4.741
H 0.452 0.666 -3.993
H 2.040 1.094 5.734
H 0.920 0.968 0.314
C 0.418 -0.873 -2.493
H -2.082 -0.009 -1.367
H -1.890 1.637 0.705
H 2.071 0.149 -1.525
C 0.727 1.044 4.203
C -0.843 1.694 0.993
C -0.660 1.255 2.426
C 1.906 -0.701 -2.188
H -0.084 1.240 -2.405
H -0.104 -2.349 -0.989
H -0.810 -2.187 -3.709
C -0.133 0.411 -3.107
N -1.380 0.220 4.454
H -1.169 0.281 -3.422
Br -3.356 0.238 2.574
C -0.296 -1.306 -1.217
H 2.309 -1.594 -1.707
H -0.515 2.731 0.925
N -0.184 0.438 4.978

## CC(C)(C)[C@@H]1C[C@]2(C(F)(F)F)CO[C@H](C(=O)Nc3cccnn3)[C@@H]12, C16H20F3N3O2

Rotational constants (GHz): 0.389, 0.141, 0.117

44
CC(C)(C)[C@@H]1C[C@]2(C(F)(F)F)CO[C@H](C(=O)Nc3cccnn3)[C@@H]12
F 4.571 1.135 -1.246
C -1.516 -3.381 0.416
H 0.353 4.522 0.325
H 0.253 -2.881 -0.480
C -3.535 -4.051 1.412
N -0.364 -2.611 0.274
H 1.531 2.367 0.734
H -2.451 2.396 -0.814
C -0.382 4.018 -0.305
C 1.080 0.396 -0.141
H -0.083 4.147 -1.346
C 2.327 0.577 -0.993
F 3.662 1.849 0.565
F 4.133 -0.231 0.355
H 0.326 0.122 -0.890
N -2.661 -5.139 -0.534
H -4.411 -5.715 0.335
H -1.176 1.865 -1.903
C 0.049 -1.573 1.045
C -0.963 2.397 1.508
C -1.501 1.862 -0.861
H -0.985 1.351 1.815
H 1.676 -0.898 -2.443
H 2.391 2.764 -1.576
O 1.939 -1.666 -0.508
C -3.593 -5.013 0.405
O -0.537 -1.133 2.019
C 0.908 1.931 -0.043
N -1.619 -4.317 -0.526
H 2.012 -0.846 1.419
H 1.034 1.834 -2.261
C 1.697 1.946 -1.405
H -2.327 -2.422 2.171
H -1.966 2.810 1.621
H -1.343 4.515 -0.167
C -2.461 -3.193 1.432
H -0.298 2.936 2.185
H 3.357 -1.162 -1.910
C 2.374 -0.809 -1.611
C 3.662 0.833 -0.304
C 1.330 -0.915 0.572
H -1.693 0.831 -0.561
H -4.316 -3.987 2.156
C -0.489 2.538 0.062

## CC(C)(C)[C@@H]1C[C@@]23CNCC[C@@H]2CCO[C@@H]3N1, C14H26N2O

Rotational constants (GHz): 0.807, 0.355, 0.292

43
CC(C)(C)[C@@H]1C[C@@]23CNCC[C@@H]2CCO[C@@H]3N1
C -2.524 0.066 2.206
N 1.045 0.783 2.399
H -2.338 1.469 0.588
C -0.613 0.203 0.615
C 2.031 0.721 -2.988
H -0.040 -0.986 2.338
H -3.737 -0.916 0.708
H -2.143 -0.509 -0.696
C -2.980 -1.185 1.456
H -1.958 -0.245 3.083
C 0.223 -0.315 -1.630
H 2.148 1.567 -2.310
H -0.484 1.660 -1.008
N -0.296 -1.505 -0.921
C -1.047 2.141 2.171
H 2.467 -1.849 -3.744
H 1.598 1.364 1.780
H -0.617 2.883 1.491
C 1.513 -1.699 -3.238
H -0.372 1.011 3.887
H -3.417 -1.907 2.141
H 1.293 0.992 -3.745
C 0.427 -0.297 1.634
C 0.060 1.611 3.084
H 3.619 -1.079 -1.670
C 1.612 -0.544 -2.241
C 2.659 -0.894 -1.188
H 2.804 -0.084 -0.471
C -1.323 -0.944 -0.084
H 2.369 -1.790 -0.641
H 0.580 2.442 3.561
H -3.410 0.591 2.572
C -1.680 1.024 1.344
O -1.908 -1.859 0.800
H -1.809 2.654 2.764
H 0.758 -1.492 -4.000
H 2.986 0.562 -3.490
H -0.443 -0.068 -2.470
H 1.254 -2.630 -2.734
H -0.683 -2.174 -1.573
H 1.072 1.247 -0.316
C 0.098 0.839 -0.587
H 1.206 -0.857 1.124

## CC(C)(C)[C@@H]1C[C@@]23CNCC[C@@H]2CCO[C@H]3N1, C14H26N2O

Rotational constants (GHz): 0.829, 0.346, 0.295

43
CC(C)(C)[C@@H]1C[C@@]23CNCC[C@@H]2CCO[C@H]3N1
C 0.301 -0.506 0.692
C 1.770 -0.040 0.756
H -0.818 2.997 -3.715
H 1.533 1.903 -1.987
H -1.444 4.158 -1.619
H 2.485 -0.941 3.142
H 1.039 -3.146 1.629
H 0.796 -2.741 3.318
O -1.242 -1.927 -0.594
C -0.588 0.737 0.468
H 0.986 3.581 -2.097
N 2.762 -1.043 1.100
C -0.851 0.811 -1.052
H -1.557 -2.691 2.652
C -0.053 -1.303 1.962
H -0.125 -0.580 2.783
N 0.010 -0.255 -1.595
H -0.228 1.339 -3.700
H 1.109 2.801 -0.525
C 1.035 -2.315 2.339
C -1.547 3.198 -1.112
H -2.220 -1.301 1.798
H -0.344 -0.618 -2.470
H -1.936 1.675 -3.366
H 2.842 -1.730 0.360
C -0.599 2.169 -1.726
C -0.915 2.033 -3.215
H -0.082 1.628 0.840
C 0.038 -1.285 -0.603
H 3.180 -2.453 2.575
H 0.803 -2.037 -0.832
H -2.586 2.877 -1.207
H 2.041 0.416 -0.195
H 1.831 0.740 1.521
H -1.336 3.354 -0.054
H -2.409 -3.261 0.354
C 0.845 2.637 -1.570
C 2.425 -1.698 2.354
C -1.397 -2.017 1.807
C -1.437 -2.796 0.506
H -1.906 0.567 -1.226
H -0.683 -3.592 0.495
H -1.530 0.655 1.008

## CC(C)(C)[C@@H]1C[C@@H]2[C@H](Br)NCC[C@H]2C(F)(F)CO1, C13H22BrF2NO

Rotational constants (GHz): 0.408, 0.262, 0.186

40
CC(C)(C)[C@@H]1C[C@@H]2[C@H](Br)NCC[C@H]2C(F)(F)CO1
H -2.159 -2.013 -0.670
H -3.256 1.582 -0.525
H -2.971 0.214 -1.610
H 3.546 1.003 0.774
C 3.837 0.901 -1.339
H 4.803 1.397 -1.268
H 3.090 2.458 -2.477
C 2.055 -0.310 -0.047
H -0.898 0.886 -1.359
Br 1.263 0.136 -3.332
C 3.477 0.256 -0.016
C -3.359 0.500 -0.633
F 2.081 -0.128 2.310
H -2.892 -0.418 2.654
O -0.557 -0.322 1.762
C -2.653 -0.237 0.505
H 2.003 -1.115 -0.786
H -3.730 -2.060 0.118
H -0.375 -0.745 -1.077
C 1.729 -0.956 1.287
H 3.894 0.144 -2.130
H 1.051 1.556 0.291
C -2.694 -1.741 0.241
C 1.045 0.763 -0.466
C -1.209 0.291 0.647
F 2.517 -2.072 1.415
C 1.524 1.453 -1.738
H -0.019 -2.038 0.688
C 0.297 -1.407 1.520
H 0.307 -2.013 2.425
H -4.414 -0.318 1.757
H -1.292 1.342 0.947
H -2.275 -2.299 1.077
H -4.424 0.265 -0.618
H -3.433 1.130 2.000
H 0.848 2.241 -2.048
C -3.391 0.056 1.811
H 4.185 -0.540 0.212
C -0.388 0.251 -0.633
N 2.836 1.909 -1.669